Tautomers (computed, isolated molecules, 298.15 K, from a machine-learned potential, ±0.5 kcal/mol)

tautomer A,tautomer B,ΔH (A to B) (kcal/mol),ΔG (A to B) (kcal/mol)
C=C(O)C1C=C(O)N(C2CC2)C1,CC(=O)C1CC(=O)N(C2CC2)C1,-35.5,-36.7
CC(O)=C1C=C(O)N(C2CC2)C1,CC(=O)C1CC(=O)N(C2CC2)C1,-31.8,-32.2
CC(O)=C1CC(=O)N(C2CC2)C1,CC(=O)C1CC(=O)N(C2CC2)C1,-9.1,-9.4
CC(=O)C1C=C(O)N(C2CC2)C1,CC(=O)C1CC(=O)N(C2CC2)C1,-24.9,-25.4